Bonds broken and formed (computed, isolated molecules, 298.15 K, bond dissociation enthalpies in kJ/mol, machine-learned potential, ±2 kJ/mol)

C=CCC(=S)Cc1cccs1 + ClCl -> C=CC(Cl)C(=S)Cc1cccs1 + Cl
Broken: C-H in C=CCC(=S)Cc1cccs1 310.9, Cl-Cl in ClCl 242.0
Formed: C-Cl in C=CC(Cl)C(=S)Cc1cccs1 237.8, H-Cl in Cl 431.1
ΔH = 552.9 - 668.9 = -116.0 kJ/mol